Computed reaction energies (isolated molecules, 298.15 K, ±0.7 kcal/mol)

| reaction | heat of reaction (kcal/mol) |
| --- | --- |
| CSC1CCCC(CN)O1 + ClCl (chlorine) = CSC1CCCC(Cl)(CN)O1 + Cl (hydrogen chloride) | -34.3 |
| O=[N+]([O-])c1ccnc(F)n1 + ClCl (chlorine) = O=[N+]([O-])c1nc(F)ncc1Cl + Cl (hydrogen chloride) | -21.7 |